Enthalpies of homolysis (calculated, gas phase, 298.15 K, some bonds left out, ±1.8 kJ/mol)

C1=NC1c1cccs1:

| bond | radicals formed | enthalpy of homolysis (kJ/mol) |
| --- | --- | --- |
| C-C | [CH]1C=N1 + [c]1cccs1 | 473 |
| C-H | C1=N[C]1c1cccs1 + hydrogen atom, [H] | 398 |
| C-H | [c]1ccsc1C1C=N1 + hydrogen atom, [H] | 485 |
| C-H | [c]1csc(C2C=N2)c1 + hydrogen atom, [H] | 483 |
| C-H | [c]1ccc(C2C=N2)s1 + hydrogen atom, [H] | 493 |

C=C(C)C1C=N1:

| bond | radicals formed | enthalpy of homolysis (kJ/mol) |
| --- | --- | --- |
| C-C | C=[C]C1C=N1 + methyl radical, [CH3] | 413 |
| C-C | C=[C]C + [CH]1C=N1 | 435 |
| C-H | [CH]=C(C)C1C=N1 + hydrogen atom, [H] | 472 |
| C-H | [CH2]C(=C)C1C=N1 + hydrogen atom, [H] | 368 |
| C-H | C=C(C)[C]1C=N1 + hydrogen atom, [H] | 397 |
| C-H | C=C(C)C1[C]=N1 + hydrogen atom, [H] | 394 |

C=CC1C=N1:

| bond | radicals formed | enthalpy of homolysis (kJ/mol) |
| --- | --- | --- |
| C-C | vinyl radical, [CH]=C + [CH]1C=N1 | 446 |
| C-H | [CH]=CC1C=N1 + hydrogen atom, [H] | 468 |
| C-H | C=[C]C1C=N1 + hydrogen atom, [H] | 451 |
| C-H | C=C[C]1C=N1 + hydrogen atom, [H] | 393 |

CC#CC1C=N1:

| bond | radicals formed | enthalpy of homolysis (kJ/mol) |
| --- | --- | --- |
| C-C | methyl radical, [CH3] + [C]#CC1C=N1 | 519 |
| C-C | [C]#CC + [CH]1C=N1 | 536 |
| C-H | [CH2]C#CC1C=N1 + hydrogen atom, [H] | 376 |
| C-H | CC#C[C]1C=N1 + hydrogen atom, [H] | 407 |
| C-H | CC#CC1[C]=N1 + hydrogen atom, [H] | 401 |